# Computed reaction energies (gas phase, 298.15 K, ±0.6 kcal/mol)

reaction: type | ΔH (kcal/mol)
- CC(O)C(O)C(F)(F)F + ClCl → CC(O)C(O)(Cl)C(F)(F)F + Cl: chlorination of a saturated carbon | -29.2
- CC(O)C(O)C(F)(F)F → CC=C(O)C(F)(F)F + O: loss of water | 10.7
- CC(O)C(O)C(F)(F)F → CC(O)=CC(F)(F)F + O: loss of water | 4.8
- CC(O)C(O)C(F)(F)F → CC(=O)C(O)C(F)(F)F + [H][H]: loss of hydrogen from the alcohol | 16.4
- CC(O)C(O)C(F)(F)F + ClCl → OC(CCl)C(O)C(F)(F)F + Cl: chlorination of a saturated carbon | -26.9
- CC(O)C(O)C(F)(F)F → CC(O)C(=O)C(F)(F)F + [H][H]: loss of hydrogen from the alcohol | 24.5
- CC(O)C(O)C(F)(F)F + C → CC + OCC(O)C(F)(F)F: exchange of groups with methane | 6.9
- CC(O)C(O)C(F)F + ClCl → CC(O)C(O)C(F)(F)Cl + Cl: chlorination of a saturated carbon | -27.2
- CC(O)C(O)C(F)F → CC(O)C(=O)C(F)F + [H][H]: loss of hydrogen from the alcohol | 22.9
- CC(O)C(O)C(F)F + ClCl → CC(O)C(O)(Cl)C(F)F + Cl: chlorination of a saturated carbon | -29.9
- CC(O)C(O)C(F)F → CC(O)C=C(F)F + O: loss of water | 17.2
- CC(O)C(O)C(F)F + C → CC(F)F + CC(O)CO: exchange of groups with methane | 3.8
- CC(O)C(O)C(F)F → CC(=O)C(O)C(F)F + [H][H]: loss of hydrogen from the alcohol | 15.5
- CC(O)C(O)C(F)F → C=CC(O)C(F)F + O: loss of water | 14.3
- CC(O)C(O)C(F)F + C → CC(C)O + OCC(F)F: exchange of groups with methane | 7.1
- CC(O)C(O)C=O → C=CC(O)C=O + O: loss of water | 14.9
- CC(O)C(O)C=O + ClCl → CC(O)(Cl)C(O)C=O + Cl: chlorination of a saturated carbon | -33.4
- CC(O)C(O)C=O + O → CC(O)C(O)C(O)O: hydration of the carbonyl group | -9.4
- CC(O)C(O)C=O → CC(=O)C(O)C=O + [H][H]: loss of hydrogen from the alcohol | 16.3
- CC(O)C(O)C=O + [H][H] → CC(O)C(O)CO: hydrogenation of the C=O bond | -18.2
- CC(O)C(O)C=O + ClCl → CC(O)C(O)(Cl)C=O + Cl: chlorination of a saturated carbon | -33.0
- CC(O)C(O)C=O + OO → CC(O)C(O)C(=O)O + O: oxidation of the C(=O)-H group with hydrogen peroxide | -87.7
- CC(O)C(O)C=O + C → C=O + CC(O)C(C)O: exchange of groups with methane | 10.8
- CC(O)C(O)CC#N → CC(O)C(=O)CC#N + [H][H]: loss of hydrogen from the alcohol | 18.6
- CC(O)C(O)CC#N + O → CC(O)C(O)CC(N)=O: addition of water to the C≡N bond | -20.2
- CC(O)C(O)CC#N + C → CC + N#CCC(O)CO: exchange of groups with methane | 6.8
- CC(O)C(O)CC#N + ClCl → CC(O)C(O)C(Cl)C#N + Cl: chlorination of a saturated carbon | -22.7
- CC(O)C(O)CC#N → CC=C(O)CC#N + O: loss of water | 9.1
- CC(O)C(O)CC#N → CC(=O)C(O)CC#N + [H][H]: loss of hydrogen from the alcohol | 15.8
- CC(O)C(O)CC#N + C → CC#N + CC(O)C(C)O: exchange of groups with methane | 2.1
- CC(O)C(O)CC#N + ClCl → CC(O)(Cl)C(O)CC#N + Cl: chlorination of a saturated carbon | -34.0
- CC(O)C(O)CCO → CC(=O)C(O)CCO + [H][H]: loss of hydrogen from the alcohol | 13.8
- CC(O)C(O)CCO + ClCl → CC(O)C(O)C(Cl)CO + Cl: chlorination of a saturated carbon | -30.0
- CC(O)C(O)CCO → CC(O)=CCCO + O: loss of water | 5.8
- CC(O)C(O)CCO + C → CC(O)CO + CCCO: exchange of groups with methane | 8.2
- CC(O)C(O)CCO → CC(O)C(O)CC=O + [H][H]: loss of hydrogen from the alcohol | 16.3
- CC(O)C(O)CCO → CC(O)C=CCO + O: loss of water | 14.0
- CC(O)C(O)CCO + ClCl → CC(O)(Cl)C(O)CCO + Cl: chlorination of a saturated carbon | -35.4
- CC(O)C(O)CF → C=CC(O)CF + O: loss of water | 14.1
- CC(O)C(O)CF + ClCl → CC(O)(Cl)C(O)CF + Cl: chlorination of a saturated carbon | -34.5
- CC(O)C(O)CF + ClCl → CC(O)C(O)C(F)Cl + Cl: chlorination of a saturated carbon | -30.8
- CC(O)C(O)CF → CC(=O)C(O)CF + [H][H]: loss of hydrogen from the alcohol | 15.3
- CC(O)C(O)CF → CC(O)C(=O)CF + [H][H]: loss of hydrogen from the alcohol | 18.2
- CC(O)C(O)CF + C → CC(O)CO + CCF: exchange of groups with methane | 5.6
- CC(O)C(O)CF → CC=C(O)CF + O: loss of water | 10.0
- CC(O)C(O)CO + ClCl → OCC(O)C(O)CCl + Cl: chlorination of a saturated carbon | -27.9
- CC(O)C(O)CO → CC=C(O)CO + O: loss of water | 8.8
- CC(O)C(O)CO + C → CC(O)C(C)O + CO: exchange of groups with methane | 7.3
- CC(O)C(O)CO → CC(O)C(=O)CO + [H][H]: loss of hydrogen from the alcohol | 16.0
- CC(O)C(O)CO + C → CC + OCC(O)CO: exchange of groups with methane | 6.9
- CC(O)C(O)CO → CC(O)C=CO + O: loss of water | 8.1
- CC(O)C(O)CO + ClCl → CC(O)C(O)(Cl)CO + Cl: chlorination of a saturated carbon | -33.8
- CC(O)C(O)CO → CC(=O)C(O)CO + [H][H]: loss of hydrogen from the alcohol | 13.7
- CC(O)C(O)Cc1ccccc1 + C → CC(O)CO + CCc1ccccc1: exchange of groups with methane | 7.9
- CC(O)C(O)Cc1ccccc1 + ClCl → CC(O)C(O)Cc1ccccc1Cl + Cl: chlorination of the aromatic ring | -29.7
- CC(O)C(O)Cc1ccccc1 → CC(O)=CCc1ccccc1 + O: loss of water | 8.2
- CC(O)C(O)Cc1ccccc1 → CC(=O)C(O)Cc1ccccc1 + [H][H]: loss of hydrogen from the alcohol | 15.1
- CC(O)C(O)Cc1ccccc1 + C → CC(O)C(C)O + Cc1ccccc1: exchange of groups with methane | 4.1
- CC(O)C(O)Cc1ccccc1 + ClCl → CC(O)C(O)Cc1cccc(Cl)c1 + Cl: chlorination of the aromatic ring | -29.3
- CC(O)C(O)Cc1ccccc1 → CC(O)C(=O)Cc1ccccc1 + [H][H]: loss of hydrogen from the alcohol | 16.2
- CC(O)C(O)Cc1ccccc1 + ClCl → OC(CCl)C(O)Cc1ccccc1 + Cl: chlorination of a saturated carbon | -28.3
- CC(O)C(O)O → C=CC(O)O + O: loss of water | 16.6
- CC(O)C(O)O + C → CC(O)O + CCO: exchange of groups with methane | 8.7
- CC(O)C(O)O + ClCl → OC(O)C(O)CCl + Cl: chlorination of a saturated carbon | -27.0
- CC(O)C(O)O + C → CC + OCC(O)O: exchange of groups with methane | 7.1
- CC(O)C(O)O → CC(=O)C(O)O + [H][H]: loss of hydrogen from the alcohol | 18.3
- CC(O)C(O)O → CC=C(O)O + O: loss of water | 11.8
- CC(O)C(O)O → CC(O)C(=O)O + [H][H]: loss of hydrogen from the alcohol | 4.8
- CC(O)C(O)O + ClCl → CC(O)C(O)(O)Cl + Cl: chlorination of a saturated carbon | -34.0
- CC(O)C(O)Oc1ccccc1 + O[N+](=O)[O-] → CC(O)C(O)Oc1ccccc1[N+](=O)[O-] + O: nitration of the aromatic ring with nitric acid | -25.5
- CC(O)C(O)Oc1ccccc1 + ClCl → CC(O)C(O)Oc1ccccc1Cl + Cl: chlorination of the aromatic ring | -28.4
- CC(O)C(O)Oc1ccccc1 → CC=C(O)Oc1ccccc1 + O: loss of water | 13.6
- CC(O)C(O)Oc1ccccc1 → C=CC(O)Oc1ccccc1 + O: loss of water | 16.4
- CC(O)C(O)Oc1ccccc1 → CC(O)C(=O)Oc1ccccc1 + [H][H]: loss of hydrogen from the alcohol | 8.5
- CC(O)C(O)Oc1ccccc1 + ClCl → CC(O)(Cl)C(O)Oc1ccccc1 + Cl: chlorination of a saturated carbon | -34.2
- CC(O)C(O)Oc1ccccc1 + ClCl → OC(CCl)C(O)Oc1ccccc1 + Cl: chlorination of a saturated carbon | -27.0
- CC(O)C(O)Oc1ccccc1 + O[N+](=O)[O-] → CC(O)C(O)Oc1cccc([N+](=O)[O-])c1 + O: nitration of the aromatic ring with nitric acid | -28.7
- CC(O)C(O)S(C)(=O)=O → CC(O)C(=O)S(C)(=O)=O + [H][H]: loss of hydrogen from the alcohol | 26.6
- CC(O)C(O)S(C)(=O)=O → CC=C(O)S(C)(=O)=O + O: loss of water | 12.2
- CC(O)C(O)S(C)(=O)=O + C → CC + CS(=O)(=O)C(O)CO: exchange of groups with methane | 7.2
- CC(O)C(O)S(C)(=O)=O + ClCl → CS(=O)(=O)C(O)C(O)CCl + Cl: chlorination of a saturated carbon | -26.9
- CC(O)C(O)S(C)(=O)=O + ClCl → CC(O)C(O)(Cl)S(C)(=O)=O + Cl: chlorination of a saturated carbon | -27.4
- CC(O)C(O)S(C)(=O)=O → CC(=O)C(O)S(C)(=O)=O + [H][H]: loss of hydrogen from the alcohol | 18.5
- CC(O)C(O)S(C)(=O)=O → CC(O)=CS(C)(=O)=O + O: loss of water | 3.1
- CC(O)C(O)S(C)(=O)=O + C → CC(O)S(C)(=O)=O + CCO: exchange of groups with methane | 9.1
- CC(O)C(O)[N+](=O)[O-] → CC(=O)C(O)[N+](=O)[O-] + [H][H]: loss of hydrogen from the alcohol | 18.8
- CC(O)C(O)[N+](=O)[O-] → CC(O)C(=O)[N+](=O)[O-] + [H][H]: loss of hydrogen from the alcohol | 24.8
- CC(O)C(O)[N+](=O)[O-] + ClCl → CC(O)(Cl)C(O)[N+](=O)[O-] + Cl: chlorination of a saturated carbon | -32.4
- CC(O)C(O)[N+](=O)[O-] + 3 [H][H] → CC(O)C(N)O + 2 O: reduction of the nitro group with hydrogen | -107.2
- CC(O)C(O)[N+](=O)[O-] + C → CC(C)O + O=[N+]([O-])CO: exchange of groups with methane | 8.7
- CC(O)C(O)[N+](=O)[O-] + ClCl → O=[N+]([O-])C(O)C(O)CCl + Cl: chlorination of a saturated carbon | -26.2
- CC(O)C(O)[N+](=O)[O-] + C → CC(O)[N+](=O)[O-] + CCO: exchange of groups with methane | 7.1
- CC(O)C(O)[N+](=O)[O-] → CC=C(O)[N+](=O)[O-] + O: loss of water | 9.6